## Calculated bonds broken and formed (isolated molecules, 298.15 K, bond dissociation enthalpies in kcal/mol, machine-learned potential, ±0.5 kcal/mol)

O=C(O)c1ncccc1F + chlorine (ClCl) -> hydrogen chloride (Cl) + O=C(O)c1nc(Cl)ccc1F: ΔH -28.7 kcal/mol
  broken: H-C in O=C(O)c1ncccc1F 110.0, Cl-Cl in chlorine (ClCl) 57.8
  formed: H-Cl in hydrogen chloride (Cl) 103.0, C-Cl in O=C(O)c1nc(Cl)ccc1F 93.5